**Calculated molecules in contact (isolated molecules, best geometry found, against the relaxed molecules far apart, ±0.4 kJ/mol)**

pair,binding energy (kJ/mol),closest contact
ethane (CC) with sulfur dioxide (O=S=O),7.1,H···O 2.95 Å
ammonia (N) with uracil (O=c1cc[nH]c(=O)[nH]1),45.3,N···H 1.92 Å